## Electron affinities of radicals, computed (gas phase, 298.15 K, machine-learned potential, ±0.5 kcal/mol)

{"radical": "COC(=O)[CH]OCC=O", "anion": "COC(=O)[CH-]OCC=O", "electron_affinity_kcal_per_mol": 37.9}
{"radical": "COC(=O)CO[CH]C=O", "anion": "COC(=O)CO[CH-]C=O", "electron_affinity_kcal_per_mol": 40.7}